**Conformers, calculated (isolated molecules, atoms numbered as in the SMILES, hydrogens last, ±0.1 kcal/mol)**

**C=CCC(=O)/C=C\[C@@H](O)C(=O)OC**

conformer: shape, relative energy (kcal/mol)
- 1: C1-C2-C3-C4 -128°; C2-C3-C4-O5 -5°; C3-C4-C6-C7 -169°; C6-C7-C8-O9 141°; C7-C8-O9-H22 126°; hydrogen bond O9-H···O11 2.02 Å, 0.00
- 2: C1-C2-C3-C4 -112°; C2-C3-C4-O5 113°; C3-C4-C6-C7 -177°; C6-C7-C8-O9 146°; C7-C8-O9-H22 129°; hydrogen bond O9-H···O11 2.02 Å, 0.53
- 3: C1-C2-C3-C4 -112°; C2-C3-C4-O5 113°; C3-C4-C6-C7 -172°; C6-C7-C8-O9 143°; C7-C8-O9-H22 129°; hydrogen bond O9-H···O11 2.02 Å, 0.54
- 4: C1-C2-C3-C4 -127°; C2-C3-C4-O5 -4°; C3-C4-C6-C7 165°; C6-C7-C8-O9 67°; C7-C8-O9-H22 -73°; hydrogen bond O9-H···O5 1.93 Å, 1.23
- 5: C1-C2-C3-C4 127°; C2-C3-C4-O5 5°; C3-C4-C6-C7 173°; C6-C7-C8-O9 -35°; C7-C8-O9-H22 64°; hydrogen bond O9-H···O5 1.82 Å, 1.49

**C=CCC(=O)/C=C\[C@@H](O)C(F)F**

- 1: C1-C2-C3-C4 -128°; C2-C3-C4-O5 -3°; C3-C4-C6-C7 164°; C6-C7-C8-O9 68°; C7-C8-O9-H21 -71°; hydrogen bond O9-H···O5 1.93 Å, 0.00
- 2: C1-C2-C3-C4 115°; C2-C3-C4-O5 113°; C3-C4-C6-C7 166°; C6-C7-C8-O9 68°; C7-C8-O9-H21 -71°; hydrogen bond O9-H···O5 1.92 Å, 0.04
- 3: C1-C2-C3-C4 -115°; C2-C3-C4-O5 -103°; C3-C4-C6-C7 162°; C6-C7-C8-O9 70°; C7-C8-O9-H21 -72°; hydrogen bond O9-H···O5 1.94 Å, 0.54
- 4: C1-C2-C3-C4 116°; C2-C3-C4-O5 115°; C3-C4-C6-C7 163°; C6-C7-C8-O9 70°; C7-C8-O9-H21 -73°; hydrogen bond O9-H···O5 1.94 Å, 0.72